Geometry and vibrations, calculated (gas phase, Å, at the energy minimum):

C/N=C(\CO)c1ccc(N)cc1, C9H12N2O:

24
C9H12N2O
H -2.8774 0.7078 2.9067
H 4.0855 -0.0526 -2.5753
H 4.7339 -0.1655 -1.0469
H -3.4312 -0.6268 1.8850
N 4.0133 0.2440 -1.6169
N -1.3171 -0.2261 1.8730
H -3.2607 0.6563 0.3042
H -0.5210 0.2011 -2.0166
H 1.7292 0.2723 -2.9734
C 1.2754 0.0378 0.8461
C -2.3846 0.3770 -0.2795
H 1.1362 -0.0342 1.9148
C 2.5473 0.0709 0.3062
H -2.7631 -1.5010 -0.6329
H -2.1348 1.2213 -0.9184
C -2.6148 -0.2794 2.5219
C 1.6057 0.2109 -1.8998
C 2.7311 0.1555 -1.0786
O -2.6839 -0.7024 -1.1586
C 0.3306 0.1850 -1.3516
H -2.5403 -0.9504 3.3740
H 3.4124 0.0340 0.9560
C -1.2127 0.0654 0.6315
C 0.1410 0.0990 0.0292

Frequencies (harmonic, cm-1): 28, 65, 82, 84, 149, 208, 231, 267, 297, 320, 334, 377, 401, 417, 465, 520, 573, 610, 646, 670, 728, 765, 829, 838, 857, 927, 966, 991, 1029, 1038, 1063, 1091, 1098, 1119, 1146, 1158, 1198, 1204, 1310, 1330, 1338, 1355, 1361, 1422, 1438, 1468, 1490, 1511, 1548, 1560, 1626, 1653, 1670, 1685, 3014, 3069, 3084, 3116, 3120, 3171, 3173, 3205, 3211, 3570, 3675, 3837
Zero-point energy: 125.5 kcal/mol
Entropy at 298.15 K (vibrations below 60 cm^-1 counted as 60): 455.6 J/(mol K)
Rotational constants (GHz): 2.047, 0.521, 0.426

C#Cn1nc2c(/C(=N\O)OC)ccc(C(C)(C)C)c2n1, C14H16N4O2:

36
C14H16N4O2
H 1.6028 -2.8878 1.4727
H -4.2830 0.2721 -3.7922
N -1.5863 0.6800 1.8968
H 2.0244 0.6685 2.6130
H -0.9288 2.6108 -4.3731
C 2.3997 -0.8934 1.1403
N -0.3477 0.2004 2.0228
C 2.8394 0.3049 1.9912
H -5.2143 0.0423 -2.2839
C -2.0702 0.7236 -2.3831
O -3.2319 0.1670 -2.0056
C 1.9230 -2.0258 2.0588
C 0.0241 0.0135 0.7455
C -0.9461 0.3415 -1.5104
C 1.3220 -0.5129 -1.1451
C -4.3832 0.5609 -2.7478
C -2.3254 1.0052 2.9861
C 3.6037 -1.3900 0.3447
C 0.2511 -0.1099 -1.9961
H 2.2211 -0.8653 -1.6271
H -4.5206 1.6388 -2.6903
H 3.6629 0.0071 2.6418
H 0.3949 -0.1667 -3.0646
H 4.3930 -1.6797 1.0383
O -0.7566 2.0024 -3.6519
H 3.1844 1.1214 1.3559
H 3.3541 -2.2615 -0.2611
H 1.0940 -1.7040 2.6850
N -2.0727 0.8276 0.6630
C 1.2627 -0.4721 0.2262
H 4.0026 -0.6139 -0.3091
H -3.5557 1.5484 4.8038
N -2.0488 1.4911 -3.4073
C -1.0535 0.4016 -0.0955
H 2.7428 -2.3390 2.7067
C -2.9780 1.2928 3.9514

Frequencies (harmonic, cm-1): 29, 45, 61, 73, 96, 108, 122, 168, 198, 205, 207, 218, 229, 252, 268, 281, 295, 306, 313, 337, 359, 366, 385, 398, 416, 437, 472, 509, 526, 573, 584, 589, 608, 637, 658, 683, 687, 706, 728, 757, 815, 843, 869, 948, 958, 965, 967, 981, 993, 1020, 1026, 1054, 1058, 1082, 1121, 1183, 1218, 1234, 1244, 1254, 1267, 1305, 1310, 1343, 1358, 1379, 1394, 1399, 1402, 1408, 1429, 1470, 1486, 1490, 1493, 1498, 1498, 1509, 1510, 1515, 1531, 1562, 1622, 1645, 1702, 2226, 3030, 3031, 3035, 3053, 3102, 3104, 3109, 3112, 3130, 3135, 3138, 3172, 3207, 3220, 3472, 3848
Zero-point energy: 179.2 kcal/mol
Entropy at 298.15 K (vibrations below 60 cm^-1 counted as 60): 590.3 J/(mol K)
Rotational constants (GHz): 0.447, 0.262, 0.182

C[C@@H]1CC[C@H](S)CC1, C7H14S:

22
C7H14S
H -0.7400 1.6151 -1.8620
C 1.6954 0.4062 1.2422
S -3.1734 0.7625 -0.4704
C -1.5233 0.0224 -0.6455
C 0.9070 0.3939 -1.1676
C -1.1318 -0.8119 0.5684
H 0.8535 1.0024 1.5925
H 2.5053 1.0932 0.9956
H -1.1119 -0.1631 1.4483
H 0.8532 -0.2501 -2.0504
H -0.4087 1.7831 -0.1505
C -0.4543 1.0595 -0.9690
C 1.3312 -0.4527 0.0348
H 0.5066 -2.0421 1.2485
C 0.2328 -1.4676 0.3611
H 2.0245 -0.2186 2.0728
H -1.6394 -0.6432 -1.5067
H 1.6637 1.1529 -1.3768
H 0.1547 -2.1803 -0.4652
H -1.8938 -1.5684 0.7550
H 2.2269 -1.0112 -0.2496
H -2.8780 1.5183 0.5946

Frequencies (harmonic, cm-1): 97, 186, 193, 238, 241, 271, 331, 369, 411, 420, 461, 619, 726, 776, 796, 879, 891, 909, 949, 974, 1000, 1007, 1034, 1078, 1102, 1108, 1173, 1199, 1212, 1254, 1291, 1307, 1323, 1357, 1364, 1372, 1381, 1387, 1400, 1419, 1483, 1488, 1490, 1505, 1512, 1515, 2692, 3016, 3018, 3022, 3032, 3033, 3037, 3040, 3068, 3071, 3090, 3093, 3107, 3114
Zero-point energy: 124.3 kcal/mol
Entropy at 298.15 K (vibrations below 60 cm^-1 counted as 60): 378.0 J/(mol K)
Rotational constants (GHz): 3.240, 1.030, 0.936

C[C@@H]1CC[C@@H](S)CC1, C7H14S:

22
C7H14S
H -0.3104 -3.0483 -1.1426
H 2.2713 -0.4452 -0.3688
H -2.3797 1.0080 0.5624
C 0.4212 -2.2532 -1.2881
C 1.0756 1.0994 0.5496
H 1.8059 1.8919 0.3880
H -1.2948 0.1829 1.6689
C -1.3812 0.5808 0.6529
H 1.2379 0.7172 1.5625
H -1.3367 -0.1614 -1.3683
H -0.3754 2.3517 2.7388
C -0.3341 1.6730 0.4709
H 0.3584 -1.5532 0.7321
H 1.1755 0.3674 -1.4736
C 0.2284 -1.1367 -0.2739
H -0.4734 2.1360 -0.5107
H 1.4167 -2.6902 -1.2088
H -1.9199 -1.3298 -0.1955
C -1.1760 -0.5464 -0.3551
S -0.5769 3.0593 1.6204
C 1.2643 -0.0319 -0.4572
H 0.3031 -1.8712 -2.3039

Frequencies (harmonic, cm-1): 94, 183, 218, 235, 240, 255, 321, 321, 400, 437, 468, 541, 724, 797, 798, 893, 900, 910, 935, 986, 989, 1024, 1044, 1078, 1114, 1130, 1178, 1196, 1249, 1260, 1284, 1308, 1322, 1338, 1341, 1372, 1382, 1388, 1407, 1414, 1483, 1488, 1494, 1502, 1505, 1507, 2694, 2995, 3007, 3013, 3018, 3019, 3027, 3037, 3065, 3069, 3089, 3092, 3100, 3108
Zero-point energy: 124.1 kcal/mol
Entropy at 298.15 K (vibrations below 60 cm^-1 counted as 60): 379.5 J/(mol K)
Rotational constants (GHz): 4.193, 0.911, 0.791

O=C(Cc1ncsn1)n1ncnn1, C5H4N6OS:

17
C5H4N6OS
N -0.1534 0.1614 -2.8159
N 0.6542 -1.3700 0.7806
C 1.1016 0.8222 -0.8255
H -1.8817 -0.3207 -3.9211
H -0.4456 -1.6048 4.0685
N -1.3158 0.5857 -0.9577
C -0.0993 -1.3589 3.0770
C 0.5511 -0.2021 1.3717
O 2.1393 0.8636 -1.4093
C 0.9020 1.0611 0.6471
C -1.4464 -0.0101 -2.9899
N -2.1741 0.2466 -1.8679
H 0.1092 1.7878 0.8140
S 0.2030 -2.5185 1.8669
N 0.1319 -0.1379 2.6703
N -0.1141 0.5330 -1.5398
H 1.8380 1.4619 1.0309

Frequencies (harmonic, cm-1): 28, 44, 62, 109, 170, 195, 257, 317, 391, 507, 517, 555, 647, 666, 688, 711, 717, 768, 852, 860, 881, 906, 960, 991, 995, 1029, 1108, 1134, 1202, 1222, 1241, 1278, 1292, 1316, 1366, 1386, 1432, 1461, 1501, 1524, 1847, 3085, 3141, 3236, 3297
Zero-point energy: 68.5 kcal/mol
Entropy at 298.15 K (vibrations below 60 cm^-1 counted as 60): 432.5 J/(mol K)
Rotational constants (GHz): 1.365, 0.500, 0.441

Cc1nnc([C@H](O)[C@H]2CCCC[C@H](C(F)(F)F)CC2)o1, C13H19F3N2O2:

39
C13H19F3N2O2
H -1.9747 3.4326 3.9117
F 0.3231 -5.0914 -1.2309
H 0.8952 -0.3636 -2.3361
H -0.4746 3.8266 4.7522
F -0.6368 -4.4560 -3.0432
F -1.6672 -4.2683 -1.1595
O 0.1733 2.3374 2.5579
C -0.2817 3.6215 2.6523
H 1.8230 -1.0075 -0.6550
H 1.9951 2.3461 -0.5521
H -0.2114 1.6373 -1.5646
H -1.2948 5.0655 3.7816
C 1.2405 -1.2811 0.2224
C -0.8210 0.2933 0.0098
C 0.1095 -2.7533 -1.5703
H -0.9880 -2.1316 -3.2829
H 1.0737 -2.7839 -2.0867
H -1.4924 -0.5620 0.1110
N 0.7655 3.4912 0.7795
H 1.9707 -1.5469 0.9899
H -0.3875 0.0328 -3.4379
H -0.5747 -2.4584 0.4562
C 0.8092 2.3482 1.3647
H 0.1834 -0.2796 1.7726
C 1.4656 1.1141 0.8482
C -0.7872 -1.7372 -2.2879
C 0.3755 -2.5129 -0.0792
N 0.0408 4.3384 1.6334
H -1.7537 -1.6885 -1.7804
H 2.2455 0.8263 1.5637
H 0.8881 -3.3936 0.3048
C -0.7638 0.7043 -1.4589
H -1.3108 1.1001 0.5629
C -0.1896 -0.3277 -2.4279
C 0.4790 -0.0555 0.7408
O 2.0687 1.3973 -0.3974
C -1.0543 4.0098 3.8500
H -1.7923 0.9178 -1.7634
C -0.4689 -4.1420 -1.7510

Frequencies (harmonic, cm-1): 30, 36, 46, 60, 83, 94, 134, 146, 161, 188, 200, 226, 235, 249, 260, 299, 306, 322, 337, 354, 365, 381, 419, 446, 454, 498, 534, 568, 574, 674, 677, 686, 701, 704, 740, 784, 806, 817, 848, 884, 904, 932, 952, 967, 1000, 1010, 1017, 1029, 1055, 1071, 1075, 1080, 1087, 1124, 1126, 1139, 1156, 1165, 1192, 1216, 1230, 1235, 1250, 1267, 1282, 1292, 1318, 1323, 1330, 1341, 1361, 1362, 1368, 1380, 1388, 1395, 1404, 1415, 1418, 1424, 1433, 1466, 1488, 1489, 1494, 1495, 1500, 1503, 1520, 1533, 1620, 1652, 2993, 3006, 3021, 3033, 3035, 3040, 3045, 3051, 3053, 3063, 3064, 3092, 3100, 3101, 3102, 3117, 3134, 3174, 3760
Zero-point energy: 202.4 kcal/mol
Entropy at 298.15 K (vibrations below 60 cm^-1 counted as 60): 587.3 J/(mol K)
Rotational constants (GHz): 0.874, 0.138, 0.135